Conformers of C(=C/C=C\c1ccco1)/C=C\c1ccncc1 (calculated, gas phase, atoms numbered as in the SMILES, hydrogens last, ±0.004 eV)

{"conformer": "1", "shape": "C1-C2-C3-C4 -179°; C3-C4-C5-C6 180°; C2-C1-C10-C11 -173°; C10-C11-C12-C13 39°", "delta_e_ev": 0.000}
{"conformer": "2", "shape": "C1-C2-C3-C4 -168°; C3-C4-C5-C6 21°; C2-C1-C10-C11 -173°; C10-C11-C12-C13 38°", "delta_e_ev": 0.035}
{"conformer": "3", "shape": "C1-C2-C3-C4 -171°; C3-C4-C5-C6 23°; C2-C1-C10-C11 174°; C10-C11-C12-C13 143°", "delta_e_ev": 0.044}